# Exchange of bromine for amino with N by substituent (computed, gas phase, 298.15 K, ±1.7 kJ/mol)

substituent: molecule, product, reaction enthalpy (kJ/mol)
- 4-cyanophenyl: N#Cc1ccc(CCC(N)Br)cc1, N#Cc1ccc(CCC(N)N)cc1 + Br, 24.8
- 4-(trifluoromethyl)phenyl: NC(Br)CCc1ccc(C(F)(F)F)cc1, NC(N)CCc1ccc(C(F)(F)F)cc1 + Br, 27.9
- mercapto: NC(Br)CCS, NC(N)CCS + Br, 28.4
- H: CCC(N)Br, CCC(N)N + Br, 28.5
- dimethylphosphino: CP(C)CCC(N)Br, CP(C)CCC(N)N + Br, 28.8
- 4-fluorophenyl: NC(Br)CCc1ccc(F)cc1, NC(N)CCc1ccc(F)cc1 + Br, 30.5